Vibrations, calculated (gas phase, harmonic)

N[C@@H](c1ccccc1Cl)[C@@H]1SCC[C@H]2CN[C@H](OC(F)(F)F)C[C@@H]21, C16H20ClF3N2OS

Harmonic vibrations (cm^-1): 23, 33, 38, 60, 63, 73, 105, 125, 153, 167, 178, 185, 216, 241, 254, 259, 270, 296, 300, 323, 337, 344, 365, 411, 427, 445, 457, 473, 478, 508, 517, 539, 556, 574, 627, 637, 656, 671, 691, 698, 710, 733, 747, 770, 797, 826, 846, 864, 877, 899, 911, 916, 946, 968, 970, 992, 1000, 1021, 1057, 1067, 1070, 1078, 1082, 1103, 1106, 1122, 1128, 1146, 1153, 1172, 1177, 1186, 1196, 1203, 1213, 1218, 1242, 1261, 1271, 1283, 1290, 1300, 1303, 1313, 1320, 1325, 1338, 1355, 1366, 1375, 1382, 1396, 1403, 1411, 1419, 1443, 1473, 1476, 1484, 1489, 1506, 1509, 1511, 1614, 1640, 1656, 2925, 2972, 2981, 3015, 3046, 3052, 3059, 3061, 3070, 3086, 3087, 3116, 3135, 3188, 3200, 3210, 3215, 3484, 3532, 3573
Zero-point energy: 221.9 kcal/mol
Entropy at 298.15 K (vibrations below 60 cm^-1 counted as 60): 637.1 J/(mol K)
Rotational constants (GHz): 0.369, 0.121, 0.111

N[C@@H](c1ccnc([N+](=O)[O-])c1)N(CC(F)F)[C@@H]1CNCO1, C11H15F2N5O3

Harmonic vibrations (cm^-1): 17, 26, 34, 44, 51, 64, 80, 98, 132, 154, 172, 196, 216, 245, 259, 273, 308, 325, 328, 374, 428, 435, 461, 478, 506, 545, 574, 599, 635, 644, 686, 712, 716, 752, 778, 818, 843, 868, 884, 895, 903, 919, 943, 944, 960, 997, 1009, 1011, 1025, 1038, 1077, 1092, 1112, 1114, 1135, 1139, 1147, 1166, 1191, 1199, 1227, 1234, 1255, 1285, 1298, 1313, 1318, 1325, 1345, 1356, 1381, 1398, 1403, 1409, 1419, 1430, 1448, 1450, 1478, 1484, 1507, 1510, 1542, 1600, 1611, 1659, 1676, 3032, 3033, 3056, 3063, 3084, 3105, 3126, 3134, 3140, 3189, 3229, 3253, 3502, 3522, 3590
Zero-point energy: 177.5 kcal/mol
Entropy at 298.15 K (vibrations below 60 cm^-1 counted as 60): 602.4 J/(mol K)
Rotational constants (GHz): 0.389, 0.193, 0.181

N[C@@H](c1ccnc([N+](=O)[O-])c1)N(CC(F)F)[C@H]1CNCO1, C11H15F2N5O3

Harmonic vibrations (cm^-1): 14, 21, 40, 46, 52, 63, 88, 112, 140, 162, 169, 200, 221, 241, 290, 293, 302, 325, 366, 399, 416, 432, 443, 471, 528, 538, 563, 587, 650, 667, 704, 714, 744, 752, 777, 825, 836, 872, 877, 880, 906, 937, 948, 963, 975, 985, 999, 1010, 1013, 1030, 1074, 1086, 1105, 1109, 1127, 1141, 1143, 1162, 1186, 1206, 1230, 1242, 1273, 1296, 1304, 1317, 1326, 1330, 1342, 1344, 1375, 1384, 1398, 1402, 1418, 1425, 1445, 1458, 1472, 1494, 1514, 1514, 1535, 1605, 1616, 1650, 1661, 2988, 3031, 3044, 3068, 3075, 3110, 3127, 3141, 3174, 3187, 3202, 3249, 3497, 3526, 3589
Zero-point energy: 177.7 kcal/mol
Entropy at 298.15 K (vibrations below 60 cm^-1 counted as 60): 596.9 J/(mol K)
Rotational constants (GHz): 0.583, 0.170, 0.160